Conformers, computed (gas phase, atoms numbered as in the SMILES, hydrogens last, machine-learned potential, ±0.4 kJ/mol)

O[C@H]1CCC[C@H](NC[C@]23CC[C@H]2CCS3)C1

conformer: shape, ΔE (kJ/mol)
1: H17-O1-C2-C3 60°; C5-C6-N7-C8 72°; C6-N7-C8-C9 174°; N7-C8-C9-C10 164°; O1 on C2 equatorial; N7 on C6 axial, 0.00
2: H17-O1-C2-C3 59°; C5-C6-N7-C8 -58°; C6-N7-C8-C9 180°; N7-C8-C9-C10 162°; O1 on C2 axial; N7 on C6 equatorial, 8.20
3: H17-O1-C2-C3 -179°; C5-C6-N7-C8 63°; C6-N7-C8-C9 173°; N7-C8-C9-C10 -70°; O1 on C2 equatorial; N7 on C6 axial, 9.08
4: H17-O1-C2-C3 -179°; C5-C6-N7-C8 -55°; C6-N7-C8-C9 -175°; N7-C8-C9-C10 165°; O1 on C2 axial; N7 on C6 equatorial, 11.99
5: H17-O1-C2-C3 -175°; C5-C6-N7-C8 74°; C6-N7-C8-C9 56°; N7-C8-C9-C10 -89°; O1 on C2 axial; N7 on C6 equatorial, 13.13

O[C@H]1CCC[C@H](NC[C@]23CC[C@@H]2CCS3)C1

1: H17-O1-C2-C3 -60°; C5-C6-N7-C8 171°; C6-N7-C8-C9 -172°; N7-C8-C9-C10 -78°; O1 on C2 equatorial; N7 on C6 axial, 0.00
2: H17-O1-C2-C3 59°; C5-C6-N7-C8 64°; C6-N7-C8-C9 176°; N7-C8-C9-C10 -77°; O1 on C2 axial; N7 on C6 equatorial, 1.54

COC[C@@H]1[C@H]2C=C[C@H]21

1: C1-O2-C3-C4 180°; O2-C3-C4-C5 151°, 0.00
2: C1-O2-C3-C4 180°; O2-C3-C4-C5 35°, 1.95
3: C1-O2-C3-C4 70°; O2-C3-C4-C5 -95°, 1.95
4: C1-O2-C3-C4 -70°; O2-C3-C4-C5 -78°, 2.86

SC1=C[C@H](c2ccco2)C1

1: H11-S1-C2-C3 -1°; C3-C4-C5-C6 -7°, 0.00
2: H11-S1-C2-C3 177°; C3-C4-C5-C6 -6°, 0.06
3: H11-S1-C2-C3 161°; C3-C4-C5-C6 129°, 1.14
4: H11-S1-C2-C3 -1°; C3-C4-C5-C6 -172°, 8.90

COC(=O)c1ncon1

1: C1-O2-C3-O4 0°; O2-C3-C5-N6 -180°, 0.00
2: C1-O2-C3-O4 0°; O2-C3-C5-N6 1°, 1.76

OCc1cccc(OCBr)c1

1: H12-O1-C2-C3 -57°; O1-C2-C3-C4 128°; C6-C7-O8-C9 -180°; C7-O8-C9-Br10 -76°, 0.00
2: H12-O1-C2-C3 -57°; O1-C2-C3-C4 -49°; C6-C7-O8-C9 5°; C7-O8-C9-Br10 -78°, 1.18
3: H12-O1-C2-C3 168°; O1-C2-C3-C4 158°; C6-C7-O8-C9 -174°; C7-O8-C9-Br10 -79°, 2.92
4: H12-O1-C2-C3 -177°; O1-C2-C3-C4 -176°; C6-C7-O8-C9 6°; C7-O8-C9-Br10 -79°, 4.07
5: H12-O1-C2-C3 176°; O1-C2-C3-C4 -18°; C6-C7-O8-C9 -9°; C7-O8-C9-Br10 80°, 5.15